# Bond dissociation enthalpy by substituent, calculated (gas phase, 298.15 K, machine-learned potential, ±2 kJ/mol)

substituent    molecule                       product                                bond dissociation enthalpy (kJ/mol)
vinyl          C=Cc1cccc(CCO)c1               C=Cc1[c]ccc(CCO)c1 + [H]               470.9
phosphonooxy   O=P(O)(O)Oc1cccc(CCO)c1        O=P(O)(O)Oc1[c]ccc(CCO)c1 + [H]        482.1
azidocarbonyl  [N-]=[N+]=NC(=O)c1cccc(CCO)c1  [N-]=[N+]=NC(=O)c1[c]ccc(CCO)c1 + [H]  476.5
carboxy        O=C(O)c1cccc(CCO)c1            O=C(O)c1[c]ccc(CCO)c1 + [H]            477.6
fluoro         OCCc1cccc(F)c1                 OCCc1cc[c]c(F)c1 + [H]                 483.4

substituent      molecule              product                        bond dissociation enthalpy (kJ/mol)
propynyl         CC#CCC(N)(C#N)CCl     CC#C[CH]C(N)(C#N)CCl + [H]     379.7
ethyl            CCCC(N)(C#N)CCl       CC[CH]C(N)(C#N)CCl + [H]       424.0
chloro           N#CC(N)(CCl)CCl       N#CC(N)([CH]Cl)CCl + [H]       417.1
methoxycarbonyl  COC(=O)CC(N)(C#N)CCl  COC(=O)[CH]C(N)(C#N)CCl + [H]  405.2
H                CC(N)(C#N)CCl         [CH2]C(N)(C#N)CCl + [H]        432.9